**Conformers, calculated (isolated molecules, atoms numbered as in the SMILES, hydrogens last, ±0.4 kJ/mol)**

OCC/C(=N\O)OC(F)(F)F:

{"conformer": "1", "shape": "H12-O1-C2-C3 -32°; O1-C2-C3-C4 77°; C2-C3-C4-N5 -84°; C4-N5-O6-H17 -178°; C3-C4-O7-C8 -176°; hydrogen bond O1-H···O6 2.04 Å", "relative_energy_kj_per_mol": 0.0}
{"conformer": "2", "shape": "H12-O1-C2-C3 -76°; O1-C2-C3-C4 64°; C2-C3-C4-N5 -167°; C4-N5-O6-H17 179°; C3-C4-O7-C8 175°", "relative_energy_kj_per_mol": 1.7}
{"conformer": "3", "shape": "H12-O1-C2-C3 178°; O1-C2-C3-C4 179°; C2-C3-C4-N5 86°; C4-N5-O6-H17 177°; C3-C4-O7-C8 175°", "relative_energy_kj_per_mol": 2.5}
{"conformer": "4", "shape": "H12-O1-C2-C3 74°; O1-C2-C3-C4 -66°; C2-C3-C4-N5 -80°; C4-N5-O6-H17 -177°; C3-C4-O7-C8 -175°", "relative_energy_kj_per_mol": 2.5}
{"conformer": "5", "shape": "H12-O1-C2-C3 72°; O1-C2-C3-C4 180°; C2-C3-C4-N5 -85°; C4-N5-O6-H17 -178°; C3-C4-O7-C8 -177°", "relative_energy_kj_per_mol": 3.4}

OCC/C(=N\O)c1cccs1:

{"conformer": "1", "shape": "H12-O1-C2-C3 -17°; O1-C2-C3-C4 72°; C2-C3-C4-N5 -88°; C4-N5-O6-H17 -178°; C3-C4-C7-C8 -1°; hydrogen bond O1-H···O6 2.00 Å", "relative_energy_kj_per_mol": 0.0}
{"conformer": "2", "shape": "H12-O1-C2-C3 -68°; O1-C2-C3-C4 -179°; C2-C3-C4-N5 -86°; C4-N5-O6-H17 -179°; C3-C4-C7-C8 -2°", "relative_energy_kj_per_mol": 1.3}
{"conformer": "3", "shape": "H12-O1-C2-C3 23°; O1-C2-C3-C4 56°; C2-C3-C4-N5 -91°; C4-N5-O6-H17 -179°; C3-C4-C7-C8 -164°; hydrogen bond O1-H···O6 2.10 Å", "relative_energy_kj_per_mol": 4.5}
{"conformer": "4", "shape": "H12-O1-C2-C3 -68°; O1-C2-C3-C4 180°; C2-C3-C4-N5 -83°; C4-N5-O6-H17 -179°; C3-C4-C7-C8 178°", "relative_energy_kj_per_mol": 7.5}
{"conformer": "5", "shape": "H12-O1-C2-C3 69°; O1-C2-C3-C4 -179°; C2-C3-C4-N5 -86°; C4-N5-O6-H17 -178°; C3-C4-C7-C8 -168°", "relative_energy_kj_per_mol": 8.7}

OCC/C(CC(F)F)=N\O:

{"conformer": "1", "shape": "H11-O1-C2-C3 -62°; O1-C2-C3-C4 -58°; C2-C3-C4-C5 108°; C3-C4-C5-C6 -62°; C4-C5-C6-F7 -170°", "relative_energy_kj_per_mol": 0.0}
{"conformer": "2", "shape": "H11-O1-C2-C3 -176°; O1-C2-C3-C4 62°; C2-C3-C4-C5 -97°; C3-C4-C5-C6 -86°; C4-C5-C6-F7 179°", "relative_energy_kj_per_mol": 1.1}
{"conformer": "3", "shape": "H11-O1-C2-C3 -79°; O1-C2-C3-C4 64°; C2-C3-C4-C5 -90°; C3-C4-C5-C6 133°; C4-C5-C6-F7 179°", "relative_energy_kj_per_mol": 2.0}
{"conformer": "4", "shape": "H11-O1-C2-C3 75°; O1-C2-C3-C4 63°; C2-C3-C4-C5 -95°; C3-C4-C5-C6 -83°; C4-C5-C6-F7 62°", "relative_energy_kj_per_mol": 3.9}
{"conformer": "5", "shape": "H11-O1-C2-C3 -61°; O1-C2-C3-C4 -55°; C2-C3-C4-C5 -34°; C3-C4-C5-C6 -78°; C4-C5-C6-F7 61°", "relative_energy_kj_per_mol": 4.1}

OCC/C(CCF)=N/O:

{"conformer": "1", "shape": "H10-O1-C2-C3 -64°; O1-C2-C3-C4 65°; C2-C3-C4-C5 174°; C3-C4-C5-C6 -99°; C4-C5-C6-F7 62°; hydrogen bond O1-H···N8 2.17 Å", "relative_energy_kj_per_mol": 0.0}
{"conformer": "2", "shape": "H10-O1-C2-C3 66°; O1-C2-C3-C4 -64°; C2-C3-C4-C5 180°; C3-C4-C5-C6 -99°; C4-C5-C6-F7 176°; hydrogen bond O1-H···N8 2.18 Å", "relative_energy_kj_per_mol": 3.7}
{"conformer": "3", "shape": "H10-O1-C2-C3 42°; O1-C2-C3-C4 52°; C2-C3-C4-C5 67°; C3-C4-C5-C6 100°; C4-C5-C6-F7 -63°", "relative_energy_kj_per_mol": 9.4}

OCC/C(CCF)=N\O:

{"conformer": "1", "shape": "H10-O1-C2-C3 -175°; O1-C2-C3-C4 63°; C2-C3-C4-C5 -99°; C3-C4-C5-C6 177°; C4-C5-C6-F7 180°", "relative_energy_kj_per_mol": 0.0}
{"conformer": "2", "shape": "H10-O1-C2-C3 19°; O1-C2-C3-C4 -73°; C2-C3-C4-C5 -94°; C3-C4-C5-C6 175°; C4-C5-C6-F7 180°; hydrogen bond O1-H···O9 1.96 Å", "relative_energy_kj_per_mol": 0.5}
{"conformer": "3", "shape": "H10-O1-C2-C3 27°; O1-C2-C3-C4 -78°; C2-C3-C4-C5 -99°; C3-C4-C5-C6 64°; C4-C5-C6-F7 -70°; hydrogen bond O1-H···O9 1.94 Å", "relative_energy_kj_per_mol": 1.8}
{"conformer": "4", "shape": "H10-O1-C2-C3 -174°; O1-C2-C3-C4 62°; C2-C3-C4-C5 -98°; C3-C4-C5-C6 -83°; C4-C5-C6-F7 62°", "relative_energy_kj_per_mol": 1.8}
{"conformer": "5", "shape": "H10-O1-C2-C3 83°; O1-C2-C3-C4 -57°; C2-C3-C4-C5 103°; C3-C4-C5-C6 81°; C4-C5-C6-F7 -63°", "relative_energy_kj_per_mol": 4.1}

OCC/C(CCl)=N/O:

{"conformer": "1", "shape": "H9-O1-C2-C3 -66°; O1-C2-C3-C4 66°; C2-C3-C4-C5 173°; C3-C4-C5-Cl6 -75°; C4-N7-O8-H16 -180°; hydrogen bond O1-H···N7 2.18 Å", "relative_energy_kj_per_mol": 0.0}
{"conformer": "2", "shape": "H9-O1-C2-C3 -55°; O1-C2-C3-C4 -51°; C2-C3-C4-C5 -51°; C3-C4-C5-Cl6 -51°; C4-N7-O8-H16 -178°", "relative_energy_kj_per_mol": 5.0}
{"conformer": "3", "shape": "H9-O1-C2-C3 -151°; O1-C2-C3-C4 76°; C2-C3-C4-C5 -56°; C3-C4-C5-Cl6 96°; C4-N7-O8-H16 -180°", "relative_energy_kj_per_mol": 8.7}
{"conformer": "4", "shape": "H9-O1-C2-C3 -180°; O1-C2-C3-C4 179°; C2-C3-C4-C5 174°; C3-C4-C5-Cl6 -81°; C4-N7-O8-H16 -180°", "relative_energy_kj_per_mol": 9.7}
{"conformer": "5", "shape": "H9-O1-C2-C3 65°; O1-C2-C3-C4 174°; C2-C3-C4-C5 -79°; C3-C4-C5-Cl6 -78°; C4-N7-O8-H16 -179°", "relative_energy_kj_per_mol": 11.9}